# Computed conformers (gas phase, atoms numbered as in the SMILES, hydrogens last, ±0.4 kJ/mol)

## CCCO[C@@H]1CCN(C[C@@H](O)NC)C1

conformer  shape                                                                                                                         energy above the lowest (kJ/mol)
1          C1-C2-C3-O4 62°; C2-C3-O4-C5 178°; C3-O4-C5-C6 -175°; C7-N8-C9-C10 79°; N8-C9-C10-O11 -71°                                    0.0
2          C1-C2-C3-O4 63°; C2-C3-O4-C5 -168°; C3-O4-C5-C6 -168°; C7-N8-C9-C10 -128°; N8-C9-C10-O11 -173°                                0.3
3          C1-C2-C3-O4 -63°; C2-C3-O4-C5 -178°; C3-O4-C5-C6 66°; C7-N8-C9-C10 -84°; N8-C9-C10-O11 -40°; hydrogen bond O11-H···N8 2.04 Å  2.5
4          C1-C2-C3-O4 -179°; C2-C3-O4-C5 -84°; C3-O4-C5-C6 -79°; C7-N8-C9-C10 85°; N8-C9-C10-O11 -72°                                   3.0
5          C1-C2-C3-O4 -60°; C2-C3-O4-C5 -84°; C3-O4-C5-C6 -82°; C7-N8-C9-C10 74°; N8-C9-C10-O11 51°; hydrogen bond O11-H···N8 2.14 Å    6.4

## CCCO[C@@H]1CCN(C[C@H](O)NC)C1

conformer  shape                                                                                                                          energy above the lowest (kJ/mol)
1          C1-C2-C3-O4 -63°; C2-C3-O4-C5 175°; C3-O4-C5-C6 -167°; C7-N8-C9-C10 -74°; N8-C9-C10-O11 -47°; hydrogen bond O11-H···N8 2.10 Å  0.0
2          C1-C2-C3-O4 -63°; C2-C3-O4-C5 175°; C3-O4-C5-C6 -175°; C7-N8-C9-C10 168°; N8-C9-C10-O11 -48°; hydrogen bond O11-H···N8 2.10 Å  4.3
3          C1-C2-C3-O4 -63°; C2-C3-O4-C5 175°; C3-O4-C5-C6 -169°; C7-N8-C9-C10 -155°; N8-C9-C10-O11 46°; hydrogen bond O11-H···N8 2.11 Å  7.1
4          C1-C2-C3-O4 -58°; C2-C3-O4-C5 -78°; C3-O4-C5-C6 -79°; C7-N8-C9-C10 169°; N8-C9-C10-O11 -48°; hydrogen bond O11-H···N8 2.11 Å   9.0
5          C1-C2-C3-O4 63°; C2-C3-O4-C5 -178°; C3-O4-C5-C6 -174°; C7-N8-C9-C10 -179°; N8-C9-C10-O11 -46°                                  17.8

## O=C(O)CC1=C[C@@H]1c1ccc(C(F)(F)F)cc1

conformer  shape                                                                                        energy above the lowest (kJ/mol)
1          O1-C2-O3-H18 0°; O1-C2-C4-C5 3°; C2-C4-C5-C6 -1°; C6-C7-C8-C9 154°; C10-C11-C12-F13 83°      0.0
2          O1-C2-O3-H18 0°; O1-C2-C4-C5 4°; C2-C4-C5-C6 0°; C6-C7-C8-C9 -24°; C10-C11-C12-F13 -15°      0.1
3          O1-C2-O3-H18 0°; O1-C2-C4-C5 6°; C2-C4-C5-C6 -128°; C6-C7-C8-C9 -20°; C10-C11-C12-F13 -108°  1.3
4          O1-C2-O3-H18 -1°; O1-C2-C4-C5 -20°; C2-C4-C5-C6 97°; C6-C7-C8-C9 151°; C10-C11-C12-F13 43°   3.5
5          O1-C2-O3-H18 -2°; O1-C2-C4-C5 100°; C2-C4-C5-C6 125°; C6-C7-C8-C9 -21°; C10-C11-C12-F13 12°  3.7

## OCC/C=N\CB(O)O

conformer  shape                                                                                                                     energy above the lowest (kJ/mol)
1          H10-O1-C2-C3 66°; O1-C2-C3-C4 -65°; C2-C3-C4-N5 104°; C4-N5-C6-B7 -168°; N5-C6-B7-O8 -3°; hydrogen bond O8-H···N5 2.13 Å  0.0
2          H10-O1-C2-C3 -65°; O1-C2-C3-C4 72°; C2-C3-C4-N5 -98°; C4-N5-C6-B7 108°; N5-C6-B7-O8 -27°; hydrogen bond O1-H···O8 2.00 Å  6.7
3          H10-O1-C2-C3 69°; O1-C2-C3-C4 -65°; C2-C3-C4-N5 103°; C4-N5-C6-B7 -166°; N5-C6-B7-O8 -4°; hydrogen bond O8-H···N5 2.12 Å  10.2

## Cc1ccc(CS(N)(=O)=O)cc1

conformer  shape                                                   energy above the lowest (kJ/mol)
1          C4-C5-C6-S7 100°; C5-C6-S7-N8 -59°; C6-S7-N8-H20 -127°  0.0
2          C4-C5-C6-S7 106°; C5-C6-S7-N8 -52°; C6-S7-N8-H20 63°    1.8
3          C4-C5-C6-S7 90°; C5-C6-S7-N8 180°; C6-S7-N8-H20 -118°   3.1

## CNCC#N

conformer  shape              energy above the lowest (kJ/mol)
1          C1-N2-C3-C4 59°    0.0
2          C1-N2-C3-C4 69°    6.8
3          C1-N2-C3-C4 -176°  7.5